**Heats of reaction (calculated, isolated molecules, 298.15 K, machine-learned potential, ±0.7 kcal/mol)**

| reaction | type | ΔH (kcal/mol) |
| --- | --- | --- |
| COP(=O)(C=CCS)OC + hydrogen chloride (Cl) = COP(=O)(OC)C(Cl)CCS | addition of hydrogen chloride to the C=C bond | -12.3 |
| COP(=O)(C=CCS)OC + chlorine (ClCl) = COP(=O)(C=CC(S)Cl)OC + hydrogen chloride (Cl) | chlorination of a saturated carbon | -26.9 |
| COP(=O)(C=CCSC)OC + methane (C) = C=CP(=O)(OC)OC + CCSC | exchange of groups with methane | 7.0 |
| COP(=O)(C=CCSC)OC + bromine (BrBr) = COP(=O)(OC)C(Br)C(Br)CSC | addition of bromine to the C=C bond | -21.7 |